**Calculated geometry and vibrations (gas phase, Å, at the energy minimum)**

NC(=O)CC(=O)C[SiH3], C4H9NO2Si:

Frequencies (harmonic, cm-1): 20, 46, 82, 115, 155, 245, 348, 380, 462, 499, 525, 543, 572, 579, 666, 722, 738, 852, 902, 911, 939, 958, 963, 968, 1069, 1137, 1154, 1211, 1218, 1362, 1383, 1441, 1453, 1620, 1747, 1769, 2261, 2270, 2280, 3039, 3058, 3125, 3129, 3544, 3702
Zero-point energy: 3.482 eV
Entropy at 298.15 K (vibrations below 60 cm^-1 counted as 60): 410.7 J/(mol K)
Rotational constants (GHz): 2.925, 0.912, 0.796

17
C4H9NO2Si
N 1.6317 1.4864 1.7171
C 0.4474 0.8826 1.9592
O -0.3385 1.2466 2.8128
C 0.1541 -0.3696 1.1432
C 0.6328 -0.4337 -0.2943
O 1.6417 0.1271 -0.6777
C -0.2146 -1.2373 -1.2293
Si -1.5671 -0.1701 -2.0044
H 2.1237 1.2587 0.8677
H 1.8065 2.3530 2.1930
H -0.9184 -0.5408 1.1997
H 0.6334 -1.2096 1.6565
H 0.4093 -1.6245 -2.0339
H -0.6985 -2.0626 -0.7053
H -0.9462 0.9126 -2.7847
H -2.3884 -1.0227 -2.8813
H -2.4089 0.4040 -0.9381

NC(=O)CC(=O)Cc1ccc(N)cc1, C10H12N2O2:

Frequencies (harmonic, cm-1): 13, 26, 40, 76, 79, 160, 219, 282, 288, 306, 378, 386, 401, 416, 446, 462, 501, 530, 544, 606, 627, 636, 653, 716, 738, 778, 830, 839, 852, 865, 898, 946, 958, 971, 976, 1034, 1084, 1110, 1144, 1147, 1197, 1201, 1222, 1234, 1302, 1309, 1341, 1359, 1368, 1380, 1440, 1473, 1477, 1558, 1620, 1633, 1658, 1676, 1755, 1769, 3037, 3054, 3118, 3130, 3168, 3170, 3184, 3186, 3545, 3568, 3671, 3704
Zero-point energy: 5.733 eV
Entropy at 298.15 K (vibrations below 60 cm^-1 counted as 60): 483.5 J/(mol K)
Rotational constants (GHz): 1.150, 0.378, 0.342

26
C10H12N2O2
N 0.3255 -3.8021 -0.8953
C 0.3954 -3.1243 0.2731
O -0.2285 -3.4309 1.2706
C 1.3845 -1.9668 0.3147
C 1.5722 -1.1290 -0.9332
O 1.4854 -1.5836 -2.0567
C 1.8743 0.3349 -0.7026
C 0.6184 1.0367 -0.2429
C -0.4809 1.1348 -1.0970
C -1.6541 1.7473 -0.6853
C -1.7638 2.2774 0.6030
N -2.9241 2.9430 0.9996
C -0.6674 2.1834 1.4602
C 0.5036 1.5668 1.0391
H 0.7041 -3.3732 -1.7247
H -0.3779 -4.5147 -0.9654
H 1.1044 -1.3378 1.1563
H 2.3673 -2.3918 0.5437
H 2.6481 0.4302 0.0607
H 2.2437 0.7505 -1.6385
H -0.4174 0.7229 -2.0964
H -2.4934 1.8183 -1.3649
H -3.0758 2.9522 1.9942
H -3.7534 2.6561 0.5075
H -0.7317 2.5966 2.4584
H 1.3414 1.5031 1.7220

NCC(=O)C[C@@H]1CO1, C5H9NO2:

Frequencies (harmonic, cm-1): 56, 75, 107, 158, 202, 256, 350, 400, 420, 540, 678, 777, 809, 857, 896, 939, 942, 964, 1070, 1090, 1130, 1163, 1171, 1177, 1190, 1240, 1299, 1344, 1384, 1399, 1443, 1462, 1482, 1536, 1678, 1777, 3027, 3052, 3079, 3109, 3124, 3138, 3225, 3507, 3583
Zero-point energy: 3.862 eV
Entropy at 298.15 K (vibrations below 60 cm^-1 counted as 60): 385.8 J/(mol K)
Rotational constants (GHz): 3.730, 1.334, 1.285

17
C5H9NO2
N 2.6803 0.6051 0.7102
C 1.6947 0.2913 -0.2977
C 0.2889 0.7913 -0.0335
O 0.0161 1.4706 0.9314
C -0.7732 0.3812 -1.0344
C -1.5660 -0.7971 -0.5235
C -1.9003 -0.9748 0.8856
O -0.8446 -1.7379 0.2769
H 2.4131 0.1733 1.5853
H 2.6719 1.6009 0.8900
H 1.6310 -0.7901 -0.4369
H 2.0072 0.7014 -1.2631
H -0.3090 0.1102 -1.9840
H -1.4435 1.2241 -1.2017
H -2.2199 -1.2592 -1.2547
H -2.7766 -1.5532 1.1462
H -1.5701 -0.2371 1.6040

NCC(=O)CCc1ccccc1, C10H13NO:

Frequencies (harmonic, cm-1): 30, 43, 59, 93, 128, 165, 203, 261, 324, 354, 399, 412, 497, 529, 561, 628, 633, 713, 765, 774, 807, 845, 863, 923, 937, 960, 979, 990, 1007, 1010, 1019, 1050, 1089, 1118, 1152, 1170, 1175, 1200, 1204, 1227, 1240, 1329, 1348, 1362, 1368, 1382, 1402, 1459, 1483, 1488, 1498, 1534, 1632, 1654, 1677, 1773, 3019, 3048, 3056, 3067, 3103, 3113, 3166, 3175, 3186, 3195, 3207, 3500, 3576
Zero-point energy: 5.786 eV
Entropy at 298.15 K (vibrations below 60 cm^-1 counted as 60): 451.1 J/(mol K)
Rotational constants (GHz): 1.398, 0.698, 0.586

25
C10H13NO
N -1.6999 2.5510 -0.7080
C -1.4216 1.6448 0.3825
C -1.9722 0.2394 0.2373
O -2.6916 -0.0742 -0.6863
C -1.5553 -0.7725 1.2838
C -0.6077 -1.8045 0.6512
C 0.6196 -1.1431 0.0849
C 1.6768 -0.7780 0.9192
C 2.7753 -0.0900 0.4174
C 2.8307 0.2455 -0.9316
C 1.7858 -0.1180 -1.7732
C 0.6883 -0.8079 -1.2674
H -2.6820 2.4896 -0.9474
H -1.2052 2.2359 -1.5329
H -1.8222 2.0481 1.3185
H -0.3420 1.5628 0.5339
H -2.4506 -1.2706 1.6557
H -1.0589 -0.2729 2.1175
H -0.3261 -2.5381 1.4068
H -1.1465 -2.3268 -0.1389
H 1.6385 -1.0354 1.9706
H 3.5868 0.1833 1.0771
H 3.6833 0.7817 -1.3234
H 1.8245 0.1331 -2.8241
H -0.1277 -1.0833 -1.9232

NCC(=O)COC(F)(F)F, C4H6F3NO2:

Frequencies (harmonic, cm-1): 16, 49, 86, 103, 129, 190, 212, 284, 378, 436, 461, 484, 598, 626, 643, 706, 802, 811, 903, 934, 1004, 1108, 1140, 1183, 1195, 1201, 1270, 1283, 1316, 1390, 1393, 1404, 1454, 1492, 1680, 1786, 3050, 3066, 3089, 3130, 3510, 3586
Zero-point energy: 3.074 eV
Entropy at 298.15 K (vibrations below 60 cm^-1 counted as 60): 427.1 J/(mol K)
Rotational constants (GHz): 2.823, 0.626, 0.568

16
C4H6F3NO2
N 2.0029 -0.4474 2.1822
C 1.0301 0.0456 1.2354
C 0.6032 -0.9515 0.1764
O 1.0552 -2.0696 0.1069
C -0.4577 -0.5449 -0.8278
O -0.7089 0.8601 -0.7140
C -1.7438 1.3059 -1.4406
F -1.8307 2.6111 -1.2797
F -2.9021 0.7545 -1.0637
F -1.6003 1.0453 -2.7431
H 2.8344 -0.7479 1.6907
H 1.6459 -1.2786 2.6355
H 1.4134 0.9324 0.7273
H 0.1330 0.3853 1.7575
H -0.1093 -0.7903 -1.8291
H -1.3654 -1.1101 -0.6140

NCC(=O)C[N+](=O)[O-], C3H6N2O3:

Frequencies (harmonic, cm-1): 47, 63, 122, 170, 270, 315, 407, 460, 486, 574, 595, 717, 807, 867, 890, 948, 1008, 1103, 1175, 1213, 1275, 1336, 1343, 1399, 1412, 1451, 1469, 1612, 1669, 1786, 3040, 3089, 3109, 3182, 3531, 3620
Zero-point energy: 2.886 eV
Entropy at 298.15 K (vibrations below 60 cm^-1 counted as 60): 378.1 J/(mol K)
Rotational constants (GHz): 3.053, 1.712, 1.347

14
C3H6N2O3
N 1.1544 1.0772 -0.2027
C 0.2708 0.9951 0.9495
C -0.8587 0.0001 0.7630
O -1.6312 -0.2491 1.6556
C -1.0554 -0.6229 -0.6101
N 0.1033 -1.4910 -0.9680
O 0.2007 -1.8440 -2.1261
O 0.8598 -1.8122 -0.0595
H 1.5789 1.9900 -0.2627
H 1.8994 0.3982 -0.1357
H 0.7581 0.7466 1.8945
H -0.2191 1.9599 1.0917
H -1.1322 0.1201 -1.3973
H -1.9288 -1.2681 -0.5923